Relaxed molecules, calculated positions (bohr). Atoms in the order of the SMILES, hydrogens last

atom x y z
C1 -6.357 -1.426 -0.454
C2 -3.621 -1.583 -1.123
O3 -2.476 -0.110 -2.413
O4 -2.581 -3.693 -0.068
C5 0.006 -4.104 0.134
O6 0.674 -6.217 0.518
C7 1.784 -1.890 -0.077
C8 0.959 0.413 1.407
O9 -0.380 0.229 3.248
C10 1.841 2.964 0.476
C11 4.671 3.198 0.317
O12 6.171 1.557 0.786
O13 5.349 5.530 -0.421
H14 -6.508 -1.106 1.574
H15 -7.286 -3.209 -0.876
H16 -7.231 0.115 -1.481
H17 3.600 -2.517 0.660
H18 2.036 -1.411 -2.060
H19 1.056 3.285 -1.405
H20 1.110 4.428 1.723
H21 7.174 5.552 -0.461

Bonds of each atom but hydrogen, with their lengths:
C1: C2 2.821, H14 2.059, H15 2.054, H16 2.048
C2: C1 2.821, O3 2.268, O4 2.578
O3: C2 2.268
O4: C2 2.578, C5 2.627
C5: O4 2.627, O6 2.249, C7 2.847
O6: C5 2.249
C7: C5 2.847, C8 2.861, H17 2.058, H18 2.056
C8: C7 2.861, O9 2.284, C10 2.855
O9: C8 2.284
C10: C8 2.855, C11 2.844, H19 2.063, H20 2.057
C11: C10 2.844, O12 2.272, O13 2.538
O12: C11 2.272
O13: C11 2.538, H21 1.826

Double bonds: C2=O3, C5=O6, C8=O9, C11=O12

SMILES: CC(=O)OC(=O)CC(=O)CC(=O)O


atom x y z
C1 0.445 3.803 3.873
C2 -0.430 1.191 3.247
O3 0.108 -0.701 4.421
O4 -1.897 1.196 1.194
C5 -2.998 -1.174 0.437
C6 -1.220 -2.840 -1.063
O7 0.687 -4.009 0.416
C8 -0.011 -1.478 -3.316
O9 -1.925 -0.546 -4.887
C10 1.786 0.691 -2.655
N11 3.709 0.127 -1.089
O12 1.476 2.762 -3.620
H13 -1.165 4.939 4.460
H14 1.237 4.673 2.185
H15 1.831 3.724 5.378
H16 -4.573 -0.642 -0.764
H17 -3.677 -2.177 2.101
H18 -2.414 -4.322 -1.873
H19 0.531 -3.376 2.123
H20 1.125 -2.891 -4.318
H21 -1.462 1.201 -5.200
H22 5.023 1.450 -0.740
H23 3.808 -1.604 -0.311

Bonds of each atom but hydrogen, with their lengths:
C1: C2 2.825, H13 2.056, H14 2.058, H15 2.048
C2: C1 2.825, O3 2.291, O4 2.523
O3: C2 2.291
O4: C2 2.523, C5 2.721
C5: O4 2.721, C6 2.861, H16 2.051, H17 2.058
C6: C5 2.861, O7 2.682, C8 2.897, H18 2.068
O7: C6 2.682, H19 1.827
C8: C6 2.897, O9 2.646, C10 2.893, H20 2.071
O9: C8 2.646, H21 1.834
C10: C8 2.893, N11 2.543, O12 2.306
N11: C10 2.543, H22 1.897, H23 1.900
O12: C10 2.306

Double bonds: C2=O3, C10=O12

C6 [C@H]: H18, O7, C8 anticlockwise seen from C5
C8 [C@@H]: H20, O9, C10 clockwise seen from C6

SMILES: CC(=O)OC[C@H](O)[C@@H](O)C(N)=O